Isomers (computed, gas phase, 298.15 K):

C10H10N2O (±1 kJ/mol):

| isomer | relative enthalpy (kJ/mol) |
| --- | --- |
| C(=C\c1ccncc1)/C=N/[C@H]1CO1 | 0.0 |
| C(=C/c1ccncc1)/C=N/[C@H]1CO1 | 12.8 |
| C(/C=C/c1ccncc1)=N/[C@H]1CO1 | 15.7 |
| C(=C/c1ccncc1)/C=N\[C@H]1CO1 | 30.2 |

C11H12O3 (±1 kJ/mol):

| isomer | relative enthalpy (kJ/mol) |
| --- | --- |
| COC(=O)[C@H](c1ccccc1)[C@H]1CO1 | 0.0 |
| COC(=O)[C@H](c1ccccc1)[C@@H]1CO1 | 2.6 |

C6H7F3O2S (±0.9 kJ/mol):

| isomer | relative enthalpy (kJ/mol) |
| --- | --- |
| C=C(/C=C/OC(F)(F)F)[S@](C)=O | 0.0 |
| C=C(/C=C\OC(F)(F)F)[S@](C)=O | 1.0 |

C13H16O3 (±3 kJ/mol):

| isomer | relative enthalpy (kJ/mol) |
| --- | --- |
| CC(=O)O[C@H](CCc1ccccc1)C(C)=O | 0.0 |
| CC(=O)O[C@H](CC=O)CCc1ccccc1 | 24.7 |
| CC(C)CC(=O)/C=C(\O)Oc1ccccc1 | 46.3 |
| CCOc1ccc(C(=O)[C@H]2CCCO2)cc1 | 112.1 |
| C=CCCOC(=O)Cc1ccc(OC)cc1 | 117.1 |

C3H5BrClF (±1.2 kJ/mol):

| isomer | relative enthalpy (kJ/mol) |
| --- | --- |
| FC[C@H](Cl)CBr | 0.0 |
| FC[C@H](Br)CCl | 0.6 |
| FCC[C@H](Cl)Br | 8.0 |

C13H12F4O (±1.2 kJ/mol):

| isomer | relative enthalpy (kJ/mol) |
| --- | --- |
| Fc1ccc([C@H]2C=CCC[C@@H]2OC(F)(F)F)cc1 | 0.0 |
| Fc1ccc([C@H]2C=CCC[C@H]2OC(F)(F)F)cc1 | 4.9 |